Conformers (computed, gas phase, atoms numbered as in the SMILES, hydrogens last, ±0.004 eV):

CCC/C(O)=C\C(C)C

{"conformer": "1", "shape": "C1-C2-C3-C4 -65°; C2-C3-C4-O5 -71°; C3-C4-O5-H17 176°; C4-C6-C7-C8 114°", "energy_above_the_lowest_ev": 0.000}
{"conformer": "2", "shape": "C1-C2-C3-C4 -177°; C2-C3-C4-O5 75°; C3-C4-O5-H17 -177°; C4-C6-C7-C8 -120°", "energy_above_the_lowest_ev": 0.015}
{"conformer": "3", "shape": "C1-C2-C3-C4 60°; C2-C3-C4-O5 -95°; C3-C4-O5-H17 178°; C4-C6-C7-C8 114°", "energy_above_the_lowest_ev": 0.036}
{"conformer": "4", "shape": "C1-C2-C3-C4 65°; C2-C3-C4-O5 69°; C3-C4-O5-H17 11°; C4-C6-C7-C8 123°", "energy_above_the_lowest_ev": 0.074}

C/C=C(/CC)C1CC1

{"conformer": "1", "shape": "C2-C3-C4-C5 -118°; C2-C3-C6-C7 -56°", "energy_above_the_lowest_ev": 0.000}
{"conformer": "2", "shape": "C2-C3-C4-C5 0°; C2-C3-C6-C7 -50°", "energy_above_the_lowest_ev": 0.020}
{"conformer": "3", "shape": "C2-C3-C4-C5 83°; C2-C3-C6-C7 -62°", "energy_above_the_lowest_ev": 0.086}
{"conformer": "4", "shape": "C2-C3-C4-C5 0°; C2-C3-C6-C7 38°", "energy_above_the_lowest_ev": 0.131}

O=C(O)Cc1cccc([SiH3])c1

{"conformer": "1", "shape": "O1-C2-O3-H12 2°; O1-C2-C4-C5 -95°; C2-C4-C5-C6 81°", "energy_above_the_lowest_ev": 0.000}
{"conformer": "2", "shape": "O1-C2-O3-H12 2°; O1-C2-C4-C5 -94°; C2-C4-C5-C6 -99°", "energy_above_the_lowest_ev": 0.003}
{"conformer": "3", "shape": "O1-C2-O3-H12 0°; O1-C2-C4-C5 -5°; C2-C4-C5-C6 -95°", "energy_above_the_lowest_ev": 0.016}
{"conformer": "4", "shape": "O1-C2-O3-H12 177°; O1-C2-C4-C5 -160°; C2-C4-C5-C6 84°", "energy_above_the_lowest_ev": 0.143}
{"conformer": "5", "shape": "O1-C2-O3-H12 -177°; O1-C2-C4-C5 161°; C2-C4-C5-C6 -84°", "energy_above_the_lowest_ev": 0.143}

CCc1cccc(CN)n1

{"conformer": "1", "shape": "C1-C2-C3-C4 105°; C6-C7-C8-N9 123°; C7-C8-N9-H21 53°", "energy_above_the_lowest_ev": 0.000}
{"conformer": "2", "shape": "C1-C2-C3-C4 -109°; C6-C7-C8-N9 132°; C7-C8-N9-H21 52°", "energy_above_the_lowest_ev": 0.000}
{"conformer": "3", "shape": "C1-C2-C3-C4 101°; C6-C7-C8-N9 134°; C7-C8-N9-H21 51°", "energy_above_the_lowest_ev": 0.001}
{"conformer": "4", "shape": "C1-C2-C3-C4 -106°; C6-C7-C8-N9 25°; C7-C8-N9-H21 -171°", "energy_above_the_lowest_ev": 0.022}